Molecules in contact (computed, isolated molecules, best geometry found, against the relaxed molecules far apart, ±0.004 eV)

pair: energy gained on contact (eV)
- COC(=O)CP with methanethiol (CS): 0.175
- glyoxal (O=CC=O) with isobutane (CC(C)C): 0.097